Electron affinities of radicals (calculated, isolated molecules, 298.15 K, from a machine-learned potential, ±2 kJ/mol)

{"radical": "C=CS(=O)(=O)[CH]CC1CC1", "anion": "C=CS(=O)(=O)[CH-]CC1CC1", "electron_affinity_kj_per_mol": 207}